# Bond strengths of C=CC1CNCOC1 (calculated, isolated molecules, 298.15 K, from a machine-learned potential, ±1.9 kJ/mol)

{"bond": "C-H", "radicals_formed": "C=C[C]1CNCOC1 + [H] (hydrogen atom)", "bond_dissociation_enthalpy_kj_per_mol": 360.5}
{"bond": "C-H", "radicals_formed": "C=CC1[CH]NCOC1 + [H] (hydrogen atom)", "bond_dissociation_enthalpy_kj_per_mol": 400.8}
{"bond": "C-H", "radicals_formed": "C=CC1[CH]OCNC1 + [H] (hydrogen atom)", "bond_dissociation_enthalpy_kj_per_mol": 404.2}
{"bond": "C-H", "radicals_formed": "C=CC1CN[CH]OC1 + [H] (hydrogen atom)", "bond_dissociation_enthalpy_kj_per_mol": 405.6}
{"bond": "N-H", "radicals_formed": "C=CC1C[N]COC1 + [H] (hydrogen atom)", "bond_dissociation_enthalpy_kj_per_mol": 413.5}
{"bond": "C-C", "radicals_formed": "[CH]=C (vinyl radical) + [CH]1CNCOC1", "bond_dissociation_enthalpy_kj_per_mol": 425.9}
{"bond": "C-H", "radicals_formed": "C=[C]C1CNCOC1 + [H] (hydrogen atom)", "bond_dissociation_enthalpy_kj_per_mol": 452.0}
{"bond": "C-H", "radicals_formed": "[CH]=CC1CNCOC1 + [H] (hydrogen atom)", "bond_dissociation_enthalpy_kj_per_mol": 465.1}